## Computed electron affinities of radicals (gas phase, 298.15 K, ±2 kJ/mol)

radical	anion	electron affinity (kJ/mol)
C=CC[C](C=O)C=COC(F)(F)F	C=CC[C-](C=O)C=COC(F)(F)F	227
COC1C[CH]C(=O)C(CO)C1	COC1C[CH-]C(=O)C(CO)C1	218
COC1CCC(=O)[C](CO)C1	COC1CCC(=O)[C-](CO)C1	205
COC1CCC(=O)C(C[O])C1	COC1CCC(=O)C(C[O-])C1	207
O=C1[CH]CC(C(F)(F)F)CC1Br	O=C1[CH-]CC(C(F)(F)F)CC1Br	228
O=C1CCC(C(F)(F)F)C[C]1Br	O=C1CCC(C(F)(F)F)C[C-]1Br	224
N#Cc1c(Cc2nnno2)cccc1C(=O)[CH]Cl	N#Cc1c(Cc2nnno2)cccc1C(=O)[CH-]Cl	263
COC(=O)[CH]CCCC=O	COC(=O)[CH-]CCCC=O	187
COC(=O)CCC[CH]C=O	COC(=O)CCC[CH-]C=O	194